Calculated positions (Å), relaxed molecules. Atoms in the order of the SMILES, hydrogens last

CC(=O)Br

Bonds of each atom but hydrogen, with their lengths:
C1: C2 1.49, H5 1.09, H6 1.08, H7 1.09
C2: C1 1.49, O3 1.19, Br4 1.97
O3: C2 1.19
Br4: C2 1.97

Double bond: C2=O3

Angles: C1–C2–O3 128°, C1–C2–Br4 112°, O3–C2–Br4 120°

C1: at (-0.53, 0.34, -0.33)
C2: at (0.65, -0.47, 0.10)
O3: at (1.38, -1.11, -0.58)
Br4: at (0.93, -0.39, 2.05)
H5: at (-0.36, 1.38, -0.04)
H6: at (-0.65, 0.26, -1.40)
H7: at (-1.41, -0.01, 0.20)

C=C(CO/C=C/c1ccncc1)[S@@](C)=O

Bonds of each atom but hydrogen, with their lengths:
C1: C2 1.34, H16 1.08, H17 1.08
C2: C1 1.34, C3 1.49, S13 1.80
C3: C2 1.49, O4 1.42, H18 1.09, H19 1.09
O4: C3 1.42, C5 1.35
C5: O4 1.35, C6 1.34, H20 1.08
C6: C5 1.34, C7 1.47, H21 1.08
C7: C6 1.47, C8 1.39, C12 1.40
C8: C7 1.39, C9 1.39, H22 1.07
C9: C8 1.39, N10 1.33, H23 1.08
N10: C9 1.33, C11 1.33
C11: N10 1.33, C12 1.38, H24 1.09
C12: C7 1.40, C11 1.38, H25 1.08
S13: C2 1.80, C14 1.80, O15 1.48
C14: S13 1.80, H26 1.09, H27 1.09, H28 1.08
O15: S13 1.48

Double bonds: C1=C2, C5=C6, S13=O15
Aromatic bonds: C7:C8, C7:C12, C8:C9, C9:N10, N10:C11, C11:C12

Angles: C1–C2–C3 124°, C1–C2–S13 117°, C3–C2–S13 118°, C2–C3–O4 109°, C3–O4–C5 116°, O4–C5–C6 127°, C5–C6–C7 123°, C6–C7–C8 120°, C6–C7–C12 124°, C8–C7–C12 117°, C7–C8–C9 119°, C8–C9–N10 124°, C9–N10–C11 116°, N10–C11–C12 124°, C7–C12–C11 119°, C2–S13–C14 97°, C2–S13–O15 107°, C14–S13–O15 105°

C1: at (1.04, -2.73, 2.98)
C2: at (0.08, -2.22, 2.20)
C3: at (0.21, -0.93, 1.46)
O4: at (-0.06, -1.15, 0.08)
C5: at (-0.02, -0.06, -0.72)
C6: at (0.27, 1.20, -0.36)
C7: at (0.29, 2.32, -1.31)
C8: at (0.97, 3.49, -0.98)
C9: at (1.00, 4.54, -1.89)
N10: at (0.40, 4.51, -3.08)
C11: at (-0.26, 3.39, -3.38)
C12: at (-0.35, 2.29, -2.55)
S13: at (-1.54, -3.00, 2.27)
C14: at (-1.44, -3.86, 0.69)
O15: at (-1.46, -4.06, 3.30)
H16: at (0.82, -3.61, 3.57)
H17: at (2.01, -2.27, 3.04)
H18: at (1.22, -0.54, 1.58)
H19: at (-0.50, -0.20, 1.84)
H20: at (-0.25, -0.33, -1.74)
H21: at (0.54, 1.44, 0.66)
H22: at (1.48, 3.58, -0.04)
H23: at (1.53, 5.45, -1.65)
H24: at (-0.76, 3.38, -4.35)
H25: at (-0.94, 1.44, -2.86)
H26: at (-2.37, -4.42, 0.60)
H27: at (-1.35, -3.13, -0.11)
H28: at (-0.59, -4.52, 0.73)

C[S@@](=O)[C@@H]1O[C@H]1F

Bonds of each atom but hydrogen, with their lengths:
C1: S2 1.79, H8 1.09, H9 1.08, H10 1.09
S2: C1 1.79, O3 1.48, C4 1.81
O3: S2 1.48
C4: S2 1.81, O5 1.43, C6 1.45, H11 1.09
O5: C4 1.43, C6 1.39
C6: C4 1.45, O5 1.39, F7 1.35, H12 1.09
F7: C6 1.35

Double bond: S2=O3

Angles: C1–S2–O3 107°, C1–S2–C4 94°, O3–S2–C4 107°, S2–C4–O5 117°, S2–C4–C6 118°, O5–C4–C6 58°, C4–O5–C6 62°, C4–C6–O5 61°, C4–C6–F7 119°, O5–C6–F7 115°

C1: at (0.13, -1.79, -0.64)
S2: at (-1.04, -0.43, -0.64)
O3: at (-1.85, -0.55, 0.59)
C4: at (0.21, 0.83, -0.31)
O5: at (0.99, 0.67, 0.88)
C6: at (0.04, 1.68, 0.85)
F7: at (0.54, 2.93, 0.82)
H8: at (0.64, -1.79, 0.32)
H9: at (-0.44, -2.70, -0.78)
H10: at (0.84, -1.65, -1.46)
H11: at (0.75, 1.21, -1.18)
H12: at (-0.80, 1.58, 1.53)

CC[C@@H](C)P(=O)(O)O

Bonds of each atom but hydrogen, with their lengths:
C1: C2 1.53, H9 1.09, H10 1.08, H11 1.08
C2: C1 1.53, C3 1.53, H12 1.10, H13 1.10
C3: C2 1.53, C4 1.53, P5 1.79, H14 1.09
C4: C3 1.53, H15 1.10, H16 1.09, H17 1.09
P5: C3 1.79, O6 1.46, O7 1.59, O8 1.60
O6: P5 1.46
O7: P5 1.59, H18 0.96
O8: P5 1.60, H19 0.95

Double bond: P5=O6

Angles: C1–C2–C3 113°, C2–C3–C4 113°, C2–C3–P5 112°, C4–C3–P5 109°, C3–P5–O6 118°, C3–P5–O7 103°, C3–P5–O8 103°, O6–P5–O7 113°, O6–P5–O8 113°, O7–P5–O8 105°

C1: at (-1.77, 1.17, 1.15)
C2: at (-0.50, 1.04, 0.31)
C3: at (0.04, -0.39, 0.28)
C4: at (-0.91, -1.38, -0.39)
P5: at (1.64, -0.49, -0.52)
O6: at (2.28, -1.80, -0.63)
O7: at (2.51, 0.57, 0.29)
O8: at (1.38, 0.20, -1.94)
H9: at (-2.08, 2.21, 1.20)
H10: at (-2.59, 0.60, 0.73)
H11: at (-1.59, 0.82, 2.16)
H12: at (0.27, 1.71, 0.71)
H13: at (-0.70, 1.37, -0.72)
H14: at (0.24, -0.72, 1.30)
H15: at (-1.15, -1.06, -1.41)
H16: at (-0.47, -2.37, -0.45)
H17: at (-1.84, -1.45, 0.17)
H18: at (3.41, 0.25, 0.40)
H19: at (1.83, -0.28, -2.63)

NCCC(=S)OCCO

Bonds of each atom but hydrogen, with their lengths:
N1: C2 1.48, H10 1.00, H11 1.01
C2: N1 1.48, C3 1.53, H12 1.08, H13 1.09
C3: C2 1.53, C4 1.50, H14 1.09, H15 1.09
C4: C3 1.50, S5 1.63, O6 1.33
S5: C4 1.63
O6: C4 1.33, C7 1.43
C7: O6 1.43, C8 1.51, H16 1.09, H17 1.08
C8: C7 1.51, O9 1.40, H18 1.09, H19 1.09
O9: C8 1.40, H20 0.97

Double bond: C4=S5

Angles: N1–C2–C3 111°, C2–C3–C4 109°, C3–C4–S5 124°, C3–C4–O6 110°, S5–C4–O6 126°, C4–O6–C7 120°, O6–C7–C8 109°, C7–C8–O9 112°

N1: at (-1.11, 1.35, -0.60)
C2: at (-1.25, 1.65, 0.84)
C3: at (-0.90, 0.43, 1.69)
C4: at (0.40, -0.15, 1.22)
S5: at (1.85, 0.57, 1.42)
O6: at (0.17, -1.28, 0.56)
C7: at (1.19, -1.85, -0.27)
C8: at (1.21, -1.11, -1.59)
O9: at (-0.06, -1.04, -2.18)
H10: at (-1.80, 1.85, -1.13)
H11: at (-0.21, 1.69, -0.92)
H12: at (-0.62, 2.48, 1.14)
H13: at (-2.29, 1.92, 1.04)
H14: at (-0.81, 0.74, 2.73)
H15: at (-1.67, -0.33, 1.60)
H16: at (0.86, -2.88, -0.42)
H17: at (2.15, -1.81, 0.23)
H18: at (1.64, -0.12, -1.44)
H19: at (1.86, -1.65, -2.28)
H20: at (-0.60, -0.45, -1.63)

C#CC[C@@H]1CC[C@H](C=C)C1=O

Bonds of each atom but hydrogen, with their lengths:
C1: C2 1.21, H12 1.07
C2: C1 1.21, C3 1.46
C3: C2 1.46, C4 1.53, H13 1.09, H14 1.10
C4: C3 1.53, C5 1.52, C10 1.53, H15 1.10
C5: C4 1.52, C6 1.53, H16 1.09, H17 1.10
C6: C5 1.53, C7 1.53, H18 1.10, H19 1.08
C7: C6 1.53, C8 1.51, C10 1.54, H20 1.09
C8: C7 1.51, C9 1.33, H21 1.09
C9: C8 1.33, H22 1.08, H23 1.08
C10: C4 1.53, C7 1.54, O11 1.20
O11: C10 1.20

Double bonds: C8=C9, C10=O11
Triple bond: C1#C2

Angles: C1–C2–C3 178°, C2–C3–C4 112°, C3–C4–C5 117°, C3–C4–C10 112°, C5–C4–C10 104°, C4–C5–C6 104°, C5–C6–C7 105°, C6–C7–C8 116°, C6–C7–C10 104°, C8–C7–C10 106°, C7–C8–C9 127°, C4–C10–C7 109°, C4–C10–O11 125°, C7–C10–O11 126°

C1: at (-4.02, 0.58, -1.01)
C2: at (-2.87, 0.94, -0.94)
C3: at (-1.47, 1.33, -0.85)
C4: at (-0.53, 0.13, -0.96)
C5: at (-0.60, -0.91, 0.15)
C6: at (0.77, -1.59, 0.11)
C7: at (1.76, -0.45, -0.15)
C8: at (2.24, 0.29, 1.07)
C9: at (1.93, 0.02, 2.34)
C10: at (0.94, 0.56, -0.97)
O11: at (1.37, 1.54, -1.51)
H12: at (-5.04, 0.28, -1.08)
H13: at (-1.29, 1.83, 0.10)
H14: at (-1.23, 2.05, -1.64)
H15: at (-0.70, -0.37, -1.92)
H16: at (-1.43, -1.60, 0.02)
H17: at (-0.74, -0.40, 1.11)
H18: at (0.80, -2.28, -0.74)
H19: at (1.00, -2.16, 1.00)
H20: at (2.62, -0.75, -0.74)
H21: at (2.88, 1.14, 0.85)
H22: at (1.28, -0.80, 2.61)
H23: at (2.33, 0.62, 3.14)